Geometry, calculated (isolated molecules, Å, at the energy minimum):

**CCN1C[C@@H](c2ccccc2)CC1=O, C12H15NO**

29
C12H15NO
C -0.04 -2.57 2.91
C -0.27 -3.04 1.48
N 0.10 -2.04 0.50
C -0.68 -0.85 0.26
C 0.01 -0.22 -0.96
C -0.19 1.26 -1.08
C 0.27 2.13 -0.08
C 0.08 3.50 -0.19
C -0.57 4.03 -1.30
C -1.02 3.18 -2.30
C -0.83 1.81 -2.19
C 1.46 -0.70 -0.82
C 1.36 -1.98 -0.01
O 2.24 -2.80 0.17
H -0.34 -3.35 3.62
H -0.61 -1.67 3.14
H 1.02 -2.36 3.07
H 0.33 -3.92 1.27
H -1.32 -3.30 1.33
H -1.72 -1.10 0.06
H -0.66 -0.17 1.12
H -0.41 -0.70 -1.85
H 0.77 1.73 0.79
H 0.43 4.16 0.59
H -0.71 5.10 -1.39
H -1.52 3.58 -3.17
H -1.19 1.15 -2.97
H 2.06 0.01 -0.24
H 1.96 -0.87 -1.76

Rotational constants (GHz): 1.650, 0.343, 0.326

**CN(C)[C@@H]1CC(=O)N(C#N)C1, C7H11N3O**

22
C7H11N3O
C 0.48 1.56 -1.69
N 0.95 0.89 -0.48
C 1.54 1.87 0.41
C -0.14 0.19 0.17
C 0.29 -0.58 1.42
C -0.66 -1.75 1.50
O -0.88 -2.48 2.43
N -1.24 -1.87 0.24
C -2.07 -2.87 -0.10
N -2.79 -3.72 -0.43
C -0.74 -0.89 -0.73
H 0.10 0.83 -2.40
H 1.31 2.08 -2.15
H -0.32 2.29 -1.48
H 1.96 1.38 1.29
H 0.80 2.62 0.75
H 2.34 2.39 -0.11
H -0.95 0.89 0.45
H 0.26 -0.01 2.34
H 1.30 -0.97 1.28
H -1.56 -0.54 -1.35
H 0.03 -1.33 -1.36

Rotational constants (GHz): 2.281, 0.685, 0.539

**CN(C)[C@@H]1CC(=O)N(C=O)C1, C7H12N2O2**

23
C7H12N2O2
C -0.15 -2.29 -0.85
N 0.26 -1.49 0.29
C 1.55 -1.96 0.78
C 0.34 -0.08 -0.07
C 0.70 0.83 1.10
C 0.04 2.15 0.77
O 0.27 3.24 1.22
N -0.94 1.87 -0.19
C -1.78 2.83 -0.72
O -2.64 2.57 -1.53
C -1.02 0.46 -0.55
H -0.19 -3.33 -0.56
H -1.14 -1.99 -1.19
H 0.56 -2.19 -1.69
H 2.35 -1.84 0.03
H 1.47 -3.01 1.03
H 1.83 -1.42 1.68
H 1.07 0.07 -0.88
H 0.25 0.45 2.02
H 1.76 0.97 1.26
H -1.58 3.83 -0.33
H -1.18 0.37 -1.62
H -1.83 -0.03 -0.02

Rotational constants (GHz): 1.931, 0.730, 0.542

**CN(C)[C@@H]1CC(=O)N(Cc2ccccc2)C1, C13H18N2O**

34
C13H18N2O
C -0.13 -3.33 -2.37
N 0.46 -2.33 -1.49
C 1.66 -2.89 -0.88
C -0.49 -1.92 -0.48
C -1.74 -1.26 -1.05
C -2.14 -0.22 -0.02
O -3.18 0.40 0.03
N -1.10 -0.10 0.85
C -1.04 0.95 1.85
C -0.16 2.10 1.42
C -0.48 2.83 0.27
C 0.34 3.87 -0.14
C 1.49 4.19 0.58
C 1.81 3.46 1.72
C 0.99 2.42 2.13
C 0.08 -0.83 0.45
H -0.46 -4.22 -1.82
H -0.99 -2.91 -2.90
H 0.60 -3.63 -3.12
H 1.43 -3.76 -0.25
H 2.35 -3.19 -1.66
H 2.15 -2.14 -0.26
H -0.79 -2.78 0.14
H -2.57 -1.94 -1.25
H -1.50 -0.73 -1.98
H -0.68 0.53 2.79
H -2.07 1.29 1.99
H -1.38 2.58 -0.28
H 0.09 4.43 -1.03
H 2.13 5.00 0.25
H 2.70 3.71 2.28
H 1.24 1.85 3.02
H 0.59 -1.24 1.32
H 0.78 -0.20 -0.10

Rotational constants (GHz): 0.876, 0.307, 0.266

**CN(C)[C@@H]1CC(=O)N(N(C)C)C1, C8H17N3O**

29
C8H17N3O
C -1.92 0.63 -2.84
N -1.90 0.18 -1.46
C -3.01 0.79 -0.74
C -0.64 0.52 -0.83
C 0.57 -0.14 -1.50
C 1.56 -0.36 -0.37
O 2.73 -0.66 -0.46
N 0.87 -0.19 0.80
N 1.36 -0.48 2.07
C 2.44 0.43 2.44
C 1.76 -1.88 2.18
C -0.55 0.03 0.62
H -2.88 0.36 -3.29
H -1.79 1.71 -2.93
H -1.13 0.14 -3.41
H -3.94 0.53 -1.23
H -2.93 1.89 -0.71
H -3.05 0.42 0.28
H -0.49 1.62 -0.83
H 0.29 -1.11 -1.90
H 1.03 0.45 -2.29
H 3.32 0.32 1.81
H 2.07 1.45 2.37
H 2.71 0.23 3.48
H 2.02 -2.08 3.22
H 2.62 -2.12 1.54
H 0.92 -2.51 1.91
H -1.12 -0.90 0.74
H -0.91 0.76 1.35

Rotational constants (GHz): 1.934, 0.537, 0.468

**CN(C)[C@@H]1CC(=O)N(S)C1, C6H12N2OS**

22
C6H12N2OS
C 0.60 -2.23 0.41
N 0.91 -0.83 0.60
C 2.33 -0.62 0.41
C 0.14 -0.00 -0.32
C 0.37 1.49 -0.13
C -0.95 2.14 -0.50
O -1.16 3.32 -0.70
N -1.89 1.13 -0.56
S -3.52 1.42 -0.82
C -1.37 -0.16 -0.12
H -0.46 -2.42 0.61
H 0.82 -2.57 -0.61
H 1.18 -2.83 1.11
H 2.60 0.42 0.62
H 2.88 -1.25 1.11
H 2.66 -0.86 -0.61
H 0.38 -0.27 -1.37
H 0.56 1.71 0.93
H 1.18 1.92 -0.72
H -3.87 1.77 0.43
H -1.59 -0.33 0.94
H -1.81 -0.96 -0.71

Rotational constants (GHz): 2.301, 0.672, 0.534